# Electron affinities of radicals, calculated (gas phase, 298.15 K, ±2 kJ/mol)

radical,anion,electron affinity (kJ/mol)
C#CN1CCOC([NH])C1,C#CN1CCOC([NH-])C1,155.9
C#CN1CCOC(NC([CH2])=O)C1,C#CN1CCOC(NC([CH2-])=O)C1,173.8
C#CN1CCO[C](S(C)(=O)=O)C1,C#CN1CCO[C-](S(C)(=O)=O)C1,186.5
[C]#CN1CCOC(C)C1,[C-]#CN1CCOC(C)C1,201.0
C#CN1CCOC(OC([CH2])=O)C1,C#CN1CCOC(OC([CH2-])=O)C1,201.5
[C]#CN1CCOC(C2CC2)C1,[C-]#CN1CCOC(C2CC2)C1,202.5
[C]#CN1CCOC(N(C)C)C1,[C-]#CN1CCOC(N(C)C)C1,204.0
[C]#CN1CCOC(N)C1,[C-]#CN1CCOC(N)C1,204.2
[C]#CN1CCOC(OC)C1,[C-]#CN1CCOC(OC)C1,207.1
[C]#CN1CCOC(OC(C)=O)C1,[C-]#CN1CCOC(OC(C)=O)C1,212.2
[C]#CN1CCOC(SC)C1,[C-]#CN1CCOC(SC)C1,216.9
[C]#CN1CCOC(F)C1,[C-]#CN1CCOC(F)C1,219.3
[C]#CN1CCOC(Cl)C1,[C-]#CN1CCOC(Cl)C1,226.2
[C]#CN1CCOC(NC(C)=O)C1,[C-]#CN1CCOC(NC(C)=O)C1,230.6
[C]#CN1CCOC(S(C)(=O)=O)C1,[C-]#CN1CCOC(S(C)(=O)=O)C1,238.5
C#CN1CCOC(S([CH2])(=O)=O)C1,C#CN1CCOC(S([CH2-])(=O)=O)C1,243.5
[C]#CN1CCOC(O)C1,[C-]#CN1CCOC(O)C1,246.0
C#CN1CCOC([O])C1,C#CN1CCOC([O-])C1,249.8
C#CN1CCOC([N]C(C)=O)C1,C#CN1CCOC([N-]C(C)=O)C1,304.0